Conformers (calculated, gas phase, atoms numbered as in the SMILES, hydrogens last, ±0.1 kcal/mol)

CC[C@@H]1[C@@H](F)CCCCC[C@H]1NN

conformer: shape | ΔE (kcal/mol)
1: C1-C2-C3-C4 -73°; C10-C11-N12-N13 -76°; C11-N12-N13-H33 -30° | 0.00
2: C1-C2-C3-C4 81°; C10-C11-N12-N13 -73°; C11-N12-N13-H33 -29° | 0.46
3: C1-C2-C3-C4 -162°; C10-C11-N12-N13 -66°; C11-N12-N13-H33 32° | 0.70
4: C1-C2-C3-C4 67°; C10-C11-N12-N13 -71°; C11-N12-N13-H33 154° | 1.37
5: C1-C2-C3-C4 -78°; C10-C11-N12-N13 76°; C11-N12-N13-H33 -152° | 1.47

CC[C@@H]1[C@H](F)CCCCC[C@@H]1NN

1: C1-C2-C3-C4 -68°; C10-C11-N12-N13 71°; C11-N12-N13-H33 -89° | 0.00
2: C1-C2-C3-C4 -55°; C10-C11-N12-N13 165°; C11-N12-N13-H33 158° | 0.21
3: C1-C2-C3-C4 -67°; C10-C11-N12-N13 68°; C11-N12-N13-H33 86° | 0.22
4: C1-C2-C3-C4 -168°; C10-C11-N12-N13 162°; C11-N12-N13-H33 -27° | 0.53
5: C1-C2-C3-C4 -53°; C10-C11-N12-N13 60°; C11-N12-N13-H33 -34° | 0.84

CC[C@H]1[C@@H](NN)CCCCC[C@@H]1F

1: C1-C2-C3-C4 60°; C3-C4-N5-N6 59°; C4-N5-N6-H22 -84° | 0.00
2: C1-C2-C3-C4 166°; C3-C4-N5-N6 -167°; C4-N5-N6-H22 -157° | 0.38
3: C1-C2-C3-C4 165°; C3-C4-N5-N6 53°; C4-N5-N6-H22 84° | 0.88
4: C1-C2-C3-C4 57°; C3-C4-N5-N6 -176°; C4-N5-N6-H22 -89° | 1.19
5: C1-C2-C3-C4 64°; C3-C4-N5-N6 -93°; C4-N5-N6-H22 -29° | 1.97

COc1cccc(CN)n1

1: C1-O2-C3-C4 180°; C6-C7-C8-N9 123°; C7-C8-N9-H19 -61° | 0.00
2: C1-O2-C3-C4 -179°; C6-C7-C8-N9 -15°; C7-C8-N9-H19 171° | 0.56
3: C1-O2-C3-C4 -180°; C6-C7-C8-N9 -71°; C7-C8-N9-H19 -179° | 1.73
4: C1-O2-C3-C4 -179°; C6-C7-C8-N9 97°; C7-C8-N9-H19 -64° | 2.61

C[Si](C)(C)[C@@H](O)/C=C/OC(F)(F)F

1: C1-Si2-C5-O6 -58°; Si2-C5-O6-H24 -175°; Si2-C5-C7-C8 -102°; C7-C8-O9-C10 176°; C8-O9-C10-F11 -180° | 0.00
2: C1-Si2-C5-O6 -58°; Si2-C5-O6-H24 -176°; Si2-C5-C7-C8 -103°; C7-C8-O9-C10 -161°; C8-O9-C10-F11 179° | 0.02
3: C1-Si2-C5-O6 -178°; Si2-C5-O6-H24 -175°; Si2-C5-C7-C8 -104°; C7-C8-O9-C10 -5°; C8-O9-C10-F11 -178° | 1.11
4: C1-Si2-C5-O6 177°; Si2-C5-O6-H24 -56°; Si2-C5-C7-C8 -112°; C7-C8-O9-C10 170°; C8-O9-C10-F11 61° | 1.14
5: C1-Si2-C5-O6 -60°; Si2-C5-O6-H24 -56°; Si2-C5-C7-C8 -112°; C7-C8-O9-C10 -3°; C8-O9-C10-F11 62° | 2.18

C=C[C@@H](O)N/C=C\CN

1: C1-C2-C3-O4 132°; C2-C3-O4-H14 -161°; C2-C3-N5-C6 -179°; C3-N5-C6-C7 -24°; C6-C7-C8-N9 78°; hydrogen bond O4-H···N9 1.85 Å | 0.00
2: C1-C2-C3-O4 -2°; C2-C3-O4-H14 163°; C2-C3-N5-C6 89°; C3-N5-C6-C7 -156°; C6-C7-C8-N9 44°; hydrogen bond N5-H···N9 2.11 Å | 0.10
3: C1-C2-C3-O4 0°; C2-C3-O4-H14 173°; C2-C3-N5-C6 166°; C3-N5-C6-C7 145°; C6-C7-C8-N9 41°; hydrogen bond N5-H···N9 2.18 Å | 0.10
4: C1-C2-C3-O4 7°; C2-C3-O4-H14 68°; C2-C3-N5-C6 -57°; C3-N5-C6-C7 -142°; C6-C7-C8-N9 -44°; hydrogen bond N5-H···N9 2.18 Å | 0.50
5: C1-C2-C3-O4 -145°; C2-C3-O4-H14 -179°; C2-C3-N5-C6 170°; C3-N5-C6-C7 142°; C6-C7-C8-N9 -139° | 1.68